Computed heats of reaction (gas phase, 298.15 K, ±0.6 kcal/mol)

reaction: ΔH (kcal/mol)
O=[N+]([O-])C1CC(F)CO1 + chlorine, ClCl → O=[N+]([O-])C1(Cl)CC(F)CO1 + hydrogen chloride, Cl: -24.8
O=[N+]([O-])C1CC(F)CO1 + 3 hydrogen, [H][H] → NC1CC(F)CO1 + 2 water, O: -108.6
O=[N+]([O-])C1CC(F)CO1 + chlorine, ClCl → O=[N+]([O-])C1OCC(F)C1Cl + hydrogen chloride, Cl: -25.3
O=[N+]([O-])C1CC(c2ccccc2)CO1 + chlorine, ClCl → O=[N+]([O-])C1CC(c2ccc(Cl)cc2)CO1 + hydrogen chloride, Cl: -29.0
O=[N+]([O-])C1CC(c2ccccc2)CO1 + nitric acid, O[N+](=O)[O-] → O=[N+]([O-])c1ccccc1C1COC([N+](=O)[O-])C1 + water, O: -26.7
O=[N+]([O-])C1CC(c2ccccc2)CO1 + 3 hydrogen, [H][H] → NC1CC(c2ccccc2)CO1 + 2 water, O: -106.4
O=[N+]([O-])C1CC(c2ccccc2)CO1 + chlorine, ClCl → O=[N+]([O-])C1CC(c2cccc(Cl)c2)CO1 + hydrogen chloride, Cl: -29.2
O=[N+]([O-])C1COC(Br)C1 + 3 hydrogen, [H][H] → NC1COC(Br)C1 + 2 water, O: -105.8
O=[N+]([O-])C1COC(Br)C1 + hydrogen chloride, Cl → O=[N+]([O-])C1COC(Cl)C1 + hydrogen bromide, Br: 1.5
O=[N+]([O-])C1COC(Br)C1 + chlorine, ClCl → O=[N+]([O-])C1COC(Cl)(Br)C1 + hydrogen chloride, Cl: -24.9
O=[N+]([O-])C1COC(Br)C1 + ammonia, N → NC1CC([N+](=O)[O-])CO1 + hydrogen bromide, Br: -0.5
O=[N+]([O-])C1COC(C2CC2)C1 + hydrogen, [H][H] → CCCC1CC([N+](=O)[O-])CO1: -36.3
O=[N+]([O-])C1COC(C2CC2)C1 + 3 hydrogen, [H][H] → NC1COC(C2CC2)C1 + 2 water, O: -103.0
O=[N+]([O-])C1COC(C2CC2)C1 + hydrogen, [H][H] → CC(C)C1CC([N+](=O)[O-])CO1: -38.0
O=[N+]([O-])C1COC(C2CC2)C1 + chlorine, ClCl → O=[N+]([O-])C1COC(Cl)(C2CC2)C1 + hydrogen chloride, Cl: -34.8
O=[N+]([O-])C1COC(CO)C1 + chlorine, ClCl → O=[N+]([O-])C1(Cl)COC(CO)C1 + hydrogen chloride, Cl: -24.7
O=[N+]([O-])C1COC(CO)C1 + methane, C → CC1CC([N+](=O)[O-])CO1 + methanol, CO: 6.2
O=[N+]([O-])C1COC(CO)C1 → C=C1CC([N+](=O)[O-])CO1 + water, O: 6.7
O=[N+]([O-])C1COC(CO)C1 → O=CC1CC([N+](=O)[O-])CO1 + hydrogen, [H][H]: 21.0
O=[N+]([O-])C1COC(Cc2ccccc2)C1 + chlorine, ClCl → O=[N+]([O-])C1COC(Cc2ccccc2Cl)C1 + hydrogen chloride, Cl: -29.3
O=[N+]([O-])C1COC(Cc2ccccc2)C1 + 3 hydrogen, [H][H] → NC1COC(Cc2ccccc2)C1 + 2 water, O: -104.2
O=[N+]([O-])C1COC(Cc2ccccc2)C1 + chlorine, ClCl → O=[N+]([O-])C1COC(C(Cl)c2ccccc2)C1 + hydrogen chloride, Cl: -28.3
O=[N+]([O-])C1COC(Cc2ccccc2)C1 + nitric acid, O[N+](=O)[O-] → O=[N+]([O-])c1cccc(CC2CC([N+](=O)[O-])CO2)c1 + water, O: -30.1
O=[N+]([O-])C1COC(Cl)C1 → O=[N+]([O-])C1C=COC1 + hydrogen chloride, Cl: 14.1
O=[N+]([O-])C1COC(Cl)C1 + water, O → O=[N+]([O-])C1COC(O)C1 + hydrogen chloride, Cl: -1.0
O=[N+]([O-])C1COC(Cl)C1 + chlorine, ClCl → O=[N+]([O-])C1COC(Cl)C1Cl + hydrogen chloride, Cl: -25.7
O=[N+]([O-])C1COC(Cl)C1 + 3 hydrogen, [H][H] → NC1COC(Cl)C1 + 2 water, O: -105.6
O=[N+]([O-])C1COC(O)C1 → O=C1CC([N+](=O)[O-])CO1 + hydrogen, [H][H]: 6.7
O=[N+]([O-])C1COC(O)C1 + 3 hydrogen, [H][H] → NC1COC(O)C1 + 2 water, O: -105.4
O=[N+]([O-])C1COC(O)C1 + chlorine, ClCl → O=[N+]([O-])C1COC(O)(Cl)C1 + hydrogen chloride, Cl: -32.1
O=[N+]([O-])C1COC(O)C1 → O=[N+]([O-])C1C=COC1 + water, O: 15.1